Conformers (computed, gas phase, atoms numbered as in the SMILES, hydrogens last, machine-learned potential, ±0.4 kJ/mol):

O/C(=C\CF)COc1ccccc1:

conformer: shape | energy above the lowest (kJ/mol)
1: H14-O1-C2-C3 7°; C2-C3-C4-F5 -18°; O1-C2-C6-O7 -170°; C2-C6-O7-C8 79°; C6-O7-C8-C9 -5° | 0.00
2: H14-O1-C2-C3 1°; C2-C3-C4-F5 0°; O1-C2-C6-O7 -173°; C2-C6-O7-C8 82°; C6-O7-C8-C9 -9° | 0.20
3: H14-O1-C2-C3 -168°; C2-C3-C4-F5 121°; O1-C2-C6-O7 -35°; C2-C6-O7-C8 -80°; C6-O7-C8-C9 -170° | 1.10
4: H14-O1-C2-C3 0°; C2-C3-C4-F5 0°; O1-C2-C6-O7 -178°; C2-C6-O7-C8 -180°; C6-O7-C8-C9 0° | 1.34
5: H14-O1-C2-C3 -161°; C2-C3-C4-F5 126°; O1-C2-C6-O7 -43°; C2-C6-O7-C8 173°; C6-O7-C8-C9 7° | 2.44

C=C(C)CC=C=O:

1: C1-C2-C4-C5 114°; C2-C4-C5-C6 116° | 0.00
2: C1-C2-C4-C5 -7°; C2-C4-C5-C6 115° | 0.54
3: C1-C2-C4-C5 -120°; C2-C4-C5-C6 106° | 3.12

N=C/C=C/c1ccc(F)cc1:

1: N1-C2-C3-C4 -179°; C3-C4-C5-C6 -178° | 0.00
2: N1-C2-C3-C4 28°; C3-C4-C5-C6 11° | 12.18

CS[C@@H]1CCC(=O)[C@@H](S(C)(=O)=O)C1:

1: C1-S2-C3-C4 -168°; C6-C8-S9-C10 -70° | 0.00
2: C1-S2-C3-C4 -72°; C6-C8-S9-C10 -68° | 2.87
3: C1-S2-C3-C4 60°; C6-C8-S9-C10 -67° | 6.08
4: C1-S2-C3-C4 -178°; C6-C8-S9-C10 -56° | 6.90
5: C1-S2-C3-C4 -64°; C6-C8-S9-C10 -58° | 10.97

CS[C@@H]1CCC(=O)[C@H](S(C)(=O)=O)C1:

1: C1-S2-C3-C4 -171°; C6-C8-S9-C10 56° | 0.00
2: C1-S2-C3-C4 -170°; C6-C8-S9-C10 -58° | 0.37
3: C1-S2-C3-C4 68°; C6-C8-S9-C10 57° | 2.45
4: C1-S2-C3-C4 -70°; C6-C8-S9-C10 57° | 2.70
5: C1-S2-C3-C4 -68°; C6-C8-S9-C10 -57° | 3.04

O=C(N[C@@H]1CCO[C@@H]2CC[C@@H]2C1)c1ccccn1:

1: O1-C2-N3-C4 2°; C2-N3-C4-C5 -154°; O1-C2-C13-C14 2° | 0.00
2: O1-C2-N3-C4 -2°; C2-N3-C4-C5 -76°; O1-C2-C13-C14 1° | 0.58
3: O1-C2-N3-C4 -2°; C2-N3-C4-C5 -80°; O1-C2-C13-C14 -2° | 7.02
4: O1-C2-N3-C4 1°; C2-N3-C4-C5 67°; O1-C2-C13-C14 0° | 8.86